# Calculated weakest bonds (gas phase, 298.15 K, machine-learned potential, ±1.8 kJ/mol)

molecule: weakest bond, bond dissociation enthalpy (kJ/mol)
COOC(C)CCCl: O-O, 165
COOCSC: O-O, 155